Enthalpies of isomers of C11H14O, calculated (isolated molecules, 298.15 K, ±0.2 kcal/mol)

isomer,ΔH relative to the lowest isomer listed (kcal/mol)
C#CC/C(=C\CC(C)=O)C1CC1,0.0
C#CC/C(=C/CC(C)=O)C1CC1,0.5